Conformers, calculated (isolated molecules, atoms numbered as in the SMILES, hydrogens last, ±0.1 kcal/mol)

**C1C[C@@H]2CCO[C@H]3CCOCC[C@]23C1**

{"conformer": "1", "shape": "differs in other angles", "energy_above_the_lowest_kcal_per_mol": 0.00}
{"conformer": "2", "shape": "differs in other angles", "energy_above_the_lowest_kcal_per_mol": 0.19}

**C1C[C@@H]2CCO[C@@H]3NC[C@@]23C1**

{"conformer": "1", "shape": "C2 on C3 equatorial; N8 on C7 equatorial; C9 on C10 equatorial; C11 on C10 axial", "energy_above_the_lowest_kcal_per_mol": 0.00}
{"conformer": "2", "shape": "differs in other angles", "energy_above_the_lowest_kcal_per_mol": 1.68}
{"conformer": "3", "shape": "C2 on C3 equatorial; N8 on C7 equatorial; C9 on C10 equatorial; C11 on C10 axial", "energy_above_the_lowest_kcal_per_mol": 3.73}

**C1C[C@@H]2CCO[C@@H]3NC[C@]23C1**

{"conformer": "1", "shape": "differs in other angles", "energy_above_the_lowest_kcal_per_mol": 0.00}
{"conformer": "2", "shape": "C2 on C3 equatorial; N8 on C7 axial; C9 on C10 axial; C11 on C10 equatorial", "energy_above_the_lowest_kcal_per_mol": 0.78}
{"conformer": "3", "shape": "differs in other angles", "energy_above_the_lowest_kcal_per_mol": 5.56}